# Isomers (computed, isolated molecules, 298.15 K, from a machine-learned potential, ±0.9 kJ/mol)

## C6H11NO

| isomer | enthalpy above the lowest of these (kJ/mol) |
| --- | --- |
| CC/C(C)=C/C(N)=O | 2 |
| CC/C(C)=C\C(N)=O | 0 |

## C18H21NO2S

| isomer | enthalpy above the lowest of these (kJ/mol) |
| --- | --- |
| CC[C@@H]1CCCSC[C@@H]1OC(=O)c1cccc2ncccc12 | 0 |
| CC[C@@H]1CCCSC[C@H]1OC(=O)c1cccc2ncccc12 | 0 |

## C11H20O

| isomer | enthalpy above the lowest of these (kJ/mol) |
| --- | --- |
| OCC[C@H]1CC[C@H](C2CC2)CC1 | 0 |
| OCC[C@H]1CC[C@@H](C2CC2)CC1 | 21 |